Isomers, calculated (gas phase, 298.15 K)

C11H12F2O (±0.6 kcal/mol)

| isomer | relative enthalpy (kcal/mol) |
| --- | --- |
| FC(F)c1cccc2c1CCOCC2 | 0.0 |
| O[C@@H](Cc1cccc2c1CC2)C(F)F | 11.3 |

C7H9ClO (±0.19 kcal/mol)

| isomer | relative enthalpy (kcal/mol) |
| --- | --- |
| C=CC(C=C)O/C=C\Cl | 0.0 |
| C=CC(C=C)O/C=C/Cl | 0.9 |

C6H12BrNO (±0.19 kcal/mol)

| isomer | relative enthalpy (kcal/mol) |
| --- | --- |
| CN(C)[C@@H](Br)C[C@H]1CO1 | 0.0 |
| CN(C)[C@@H](Br)C[C@@H]1CO1 | 0.3 |

C12H15NOS (±0.2 kcal/mol)

| isomer | relative enthalpy (kcal/mol) |
| --- | --- |
| CSC/C=C/c1cccc(NC(C)=O)c1 | 0.0 |
| CSC/C=C\c1cccc(NC(C)=O)c1 | 1.7 |